**Electron affinities of radicals (calculated, gas phase, 298.15 K, ±0.5 kcal/mol)**

radical: anion; electron affinity (kcal/mol)
COC1CN([NH])CCO1: COC1CN([NH-])CCO1; 8.1
[CH2]C(=O)ON1CCOC(OC)C1: [CH2-]C(=O)ON1CCOC(OC)C1; 44.6
COC1CN([S])CCO1: COC1CN([S-])CCO1; 34.7
COC1C[N]CCO1: COC1C[N-]CCO1; 23.3
CON1CCOC(C([O])=O)C1: CON1CCOC(C(=O)[O-])C1; 83.6
[CH2]C(=O)C1CN(OC)CCO1: [CH2-]C(=O)C1CN(OC)CCO1; 46.6